# Calculated tautomers (isolated molecules, 298.15 K, machine-learned potential, ±2 kJ/mol)

| tautomer A | tautomer B | ΔH (A to B) (kJ/mol) | ΔG (A to B) (kJ/mol) | B at equilibrium (%) |
| --- | --- | --- | --- | --- |
| CS(=O)(=O)C1CCCC(C=O)N1 | CS(=O)(=O)C1CCCC(=CO)N1 | 17.7 | 18.4 | <1 |
| CSC1CCCC(C(=O)O)N1 | CSC1CCCC(=C(O)O)N1 | 89.1 | 87.5 | <1 |
| CSC1CCCC(C(C)=O)N1 | CSC1CCCC(=C(C)O)N1 | 39.0 | 36.3 | <1 |
| CSC1CCCC(C(C)=O)N1 | C=C(O)C1CCCC(SC)N1 | 45.8 | 47.6 | <1 |